Computed forces (eV/Å, ±0.009) and positions (Å), distorted molecules. Atoms in the order of the SMILES, hydrogens last

O=C1N[C@@H](Br)[C@H]1c1cccs1

Energy above the relaxed shape: 2.589 eV

Forces:
O1 -8.701 4.037 -4.085
C2 7.313 -3.162 3.208
N3 2.861 0.552 -2.734
C4 2.776 -1.324 0.619
Br5 0.087 0.427 0.059
C6 -3.391 -0.432 2.366
C7 0.823 -1.367 0.729
C8 -0.019 -0.056 -6.046
C9 -5.678 12.343 -2.927
C10 2.941 -8.088 5.873
S11 0.543 -0.104 -1.241
H12 -1.836 -0.551 1.912
H13 -0.748 0.381 -0.026
H14 0.743 0.429 -0.292
H15 0.642 -1.205 2.122
H16 1.847 -2.337 -1.032
H17 -0.204 0.457 1.493

Positions:
O1 -1.348 0.036 -2.498
C2 -0.466 -0.387 -1.983
N3 0.792 -0.656 -2.474
C4 1.289 -1.147 -1.267
Br5 2.743 -0.120 -0.435
C6 -0.040 -0.987 -0.638
C7 -0.364 -0.135 0.585
C8 -0.824 1.134 0.674
C9 -0.825 1.563 1.940
C10 -0.564 0.860 2.892
S11 -0.159 -0.730 2.279
H12 1.391 -0.394 -3.336
H13 1.794 -2.131 -1.293
H14 -0.607 -1.941 -0.483
H15 -1.116 1.753 -0.277
H16 -1.389 2.624 2.227
H17 -0.508 0.987 3.919

Bond to hydrogen, length, relaxed length, force on H away from its neighbour:
N3–H12 1.082 1.006 -2.673
C4–H13 1.106 1.084 -0.680
C6–H14 1.121 1.090 -0.782
C8–H15 1.172 1.079 -2.519
C9–H16 1.235 1.078 -3.090
C10–H17 1.036 1.076 1.525

C=CCC(=N)CF

Energy above the relaxed shape: 0.159 eV

Forces:
C1 -0.001 -1.923 3.309
C2 0.029 -0.059 0.055
C3 0.012 0.013 0.000
C4 -0.003 -0.009 0.022
N5 -0.002 -0.004 -0.016
C6 0.001 0.003 -0.009
F7 -0.002 0.008 0.002
H8 -0.010 1.993 -3.435
H9 -0.016 -0.024 0.065
H10 0.010 0.004 -0.004
H11 -0.011 -0.010 0.003
H12 -0.008 0.009 -0.001
H13 0.005 0.008 0.006
H14 -0.002 -0.001 0.005
H15 -0.001 -0.008 -0.002

Positions:
C1 0.642 -0.282 -2.282
C2 -0.390 -0.218 -1.442
C3 -0.459 -0.941 -0.127
C4 -0.540 0.029 1.023
N5 -1.640 0.227 1.625
C6 0.749 0.730 1.361
F7 0.559 1.642 2.379
H8 0.639 0.215 -3.142
H9 1.510 -0.889 -2.060
H10 -1.250 0.394 -1.690
H11 -1.351 -1.563 -0.083
H12 0.420 -1.581 -0.019
H13 -1.512 0.928 2.354
H14 1.132 1.260 0.489
H15 1.495 0.005 1.690

Bond to hydrogen, length, relaxed length, force on H away from its neighbour:
C1–H8 0.993 1.080 3.971
C1–H9 1.082 1.082 0.014
C2–H10 1.084 1.084 -0.005
C3–H11 1.088 1.088 0.015
C3–H12 1.093 1.093 -0.012
N5–H13 1.019 1.019 0.010
C6–H14 1.090 1.090 -0.005
C6–H15 1.091 1.091 0.004

O=C(O)C/C=N/C(=O)Cc1ccccc1

Energy above the relaxed shape: 8.464 eV

Forces:
O1 -3.919 2.900 5.060
C2 5.728 -5.278 -9.043
O3 -4.793 -2.202 -1.785
C4 3.098 -1.552 -3.442
C5 -2.434 14.634 1.041
N6 -0.778 -6.534 2.019
C7 1.143 0.132 -7.372
O8 0.459 3.983 7.038
C9 -2.667 -2.587 -1.414
C10 1.431 0.881 1.114
C11 7.235 -5.941 -6.773
C12 -5.093 -0.563 2.869
C13 -0.055 0.333 -2.412
C14 -2.597 -0.856 0.910
C15 -7.027 5.943 4.914
H16 1.473 1.899 2.101
H17 -0.967 -2.850 7.503
H18 0.279 0.021 -0.977
H19 2.488 -3.337 -1.349
H20 1.209 0.075 -0.196
H21 0.752 1.032 0.786
H22 -1.065 0.451 0.338
H23 0.977 1.703 1.201
H24 1.625 0.756 0.362
H25 3.375 -1.183 -0.943
H26 0.122 -1.856 -1.551

Positions:
O1 1.102 -3.110 -0.283
C2 0.592 -2.415 0.779
O3 -0.595 -2.278 1.143
C4 1.587 -1.737 1.526
C5 1.220 -0.463 1.570
N6 1.891 0.640 1.093
C7 1.298 1.839 1.145
O8 1.426 2.767 1.800
C9 0.997 2.375 -0.306
C10 -0.092 1.492 -0.836
C11 -0.006 0.366 -1.487
C12 -0.843 -0.562 -2.096
C13 -2.207 -0.420 -1.469
C14 -2.418 0.767 -0.744
C15 -1.304 1.521 -0.403
H16 -1.149 -2.865 0.448
H17 1.407 -2.147 2.356
H18 2.616 -1.950 1.327
H19 0.175 0.139 2.138
H20 0.471 3.332 -0.191
H21 1.739 2.178 -1.086
H22 1.068 0.115 -1.828
H23 -0.757 -1.473 -2.778
H24 -3.126 -1.038 -1.763
H25 -3.548 1.115 -0.359
H26 -1.535 2.443 0.337

Bond to hydrogen, length, relaxed length, force on H away from its neighbour:
O3–H16 1.065 0.966 -3.184
C4–H17 0.943 1.091 8.027
C4–H18 1.069 1.084 0.446
C5–H19 1.333 1.090 -4.032
C9–H20 1.098 1.087 -0.534
C9–H21 1.094 1.091 -0.236
C11–H22 1.154 1.082 -1.189
C12–H23 1.141 1.080 -2.004
C13–H24 1.146 1.080 -1.804
C14–H25 1.243 1.080 -3.690
C15–H26 1.205 1.084 -2.397

FC(F)(F)c1ccc([C@@H]2C=CCCC2)cc1

Energy above the relaxed shape: 2.239 eV

Forces:
F1 1.974 -1.822 -4.259
C2 -3.183 1.135 3.802
F3 0.099 0.276 0.584
F4 2.013 -1.278 0.993
C5 -1.716 1.673 -2.178
C6 1.196 -0.337 2.003
C7 0.831 -1.843 -0.486
C8 -0.596 0.999 -0.047
C9 3.440 0.874 -0.160
C10 4.035 -5.944 -3.568
C11 -2.218 1.774 2.613
C12 -1.049 2.040 0.630
C13 3.429 -2.284 1.074
C14 -5.249 0.434 -2.545
C15 1.306 -2.866 3.317
C16 1.326 5.108 2.698
H17 -1.376 1.360 -1.719
H18 -0.118 0.427 0.242
H19 -0.420 0.038 -0.188
H20 -2.507 0.593 0.127
H21 0.796 0.907 0.367
H22 -0.281 0.235 0.292
H23 0.449 -0.116 -1.280
H24 -1.879 0.236 1.245
H25 0.134 0.773 -1.786
H26 0.834 -0.811 2.579
H27 0.755 0.604 0.409
H28 -1.028 0.723 -1.910
H29 -0.994 -2.908 -2.853

Positions:
F1 1.526 -5.049 -1.169
C2 1.314 -4.473 -0.092
F3 0.247 -5.197 0.417
F4 2.279 -4.568 0.766
C5 0.957 -3.063 -0.178
C6 1.241 -2.124 0.794
C7 0.817 -0.778 0.662
C8 0.203 -0.377 -0.523
C9 -0.324 1.061 -0.644
C10 0.739 2.141 -0.241
C11 0.593 3.182 0.457
C12 -0.766 3.514 0.978
C13 -1.906 2.832 0.207
C14 -1.464 1.325 0.203
C15 -0.073 -1.285 -1.553
C16 0.226 -2.686 -1.325
H17 1.855 -2.541 1.705
H18 1.081 -0.090 1.436
H19 -0.514 1.232 -1.698
H20 1.870 1.849 -0.497
H21 1.435 3.738 0.744
H22 -0.847 4.591 0.816
H23 -0.911 3.384 2.099
H24 -2.831 2.946 0.644
H25 -1.988 3.155 -0.778
H26 -1.422 0.995 1.170
H27 -2.336 0.716 -0.211
H28 -0.646 -1.020 -2.360
H29 -0.033 -3.331 -2.029

Bond to hydrogen, length, relaxed length, force on H away from its neighbour:
C6–H17 1.175 1.079 -2.534
C7–H18 1.069 1.083 0.421
C9–H19 1.085 1.096 0.262
C10–H20 1.196 1.084 -2.543
C11–H21 1.049 1.084 1.220
C12–H22 1.092 1.091 0.209
C12–H23 1.138 1.094 -1.305
C13–H24 1.029 1.090 2.243
C13–H25 1.040 1.093 1.921
C14–H26 1.023 1.093 2.735
C14–H27 1.141 1.091 -1.047
C15–H28 1.025 1.082 2.266
C16–H29 0.989 1.081 4.186

C=C(C)C/C(=N\O)c1ccc(C)cc1

Energy above the relaxed shape: 6.356 eV

Forces:
C1 -3.846 3.628 2.501
C2 9.896 7.141 10.292
C3 -4.497 -9.654 -5.392
C4 5.294 -3.653 0.222
C5 3.202 6.239 -2.091
N6 -1.941 -4.169 1.502
O7 -2.309 -5.597 -1.034
C8 -0.790 -1.218 1.414
C9 1.349 1.395 2.823
C10 -0.734 0.272 -0.634
C11 0.130 -3.896 -0.386
C12 2.177 -4.768 2.469
C13 -0.699 10.585 -4.359
C14 2.128 -15.213 3.991
H15 -1.485 -2.265 -1.824
H16 1.632 -1.252 -1.460
H17 -1.988 1.466 -1.760
H18 1.181 1.198 -1.293
H19 -1.175 0.536 0.878
H20 -3.877 3.884 -3.275
H21 -1.870 -1.795 1.005
H22 1.879 5.502 0.135
H23 -0.222 -0.637 -0.912
H24 0.123 0.340 -0.496
H25 0.213 1.428 -0.738
H26 -0.464 1.154 0.418
H27 -1.714 0.736 -0.831
H28 -0.190 -1.988 -0.299
H29 -1.405 10.597 -0.864

Positions:
C1 1.006 -0.517 -2.668
C2 -0.417 -0.479 -2.799
C3 -1.082 -1.182 -3.620
C4 -1.267 0.410 -1.672
C5 -0.468 1.138 -0.713
N6 0.116 2.413 -0.983
O7 -0.327 2.925 -2.162
C8 0.005 0.657 0.543
C9 -0.068 -0.791 0.748
C10 0.275 -1.319 2.000
C11 0.593 -0.467 3.106
C12 0.968 -0.982 4.402
C13 0.597 0.802 2.984
C14 0.264 1.566 1.572
H15 1.591 0.258 -1.950
H16 1.467 -1.097 -3.374
H17 -1.710 -0.651 -4.222
H18 -1.784 -1.953 -3.039
H19 -0.382 -1.774 -4.313
H20 -1.787 0.885 -2.324
H21 -1.780 -0.296 -1.139
H22 -0.082 3.766 -2.168
H23 -0.355 -1.428 -0.034
H24 0.185 -2.382 2.249
H25 0.602 -2.059 4.616
H26 0.636 -0.492 5.281
H27 2.106 -1.170 4.603
H28 0.814 1.651 3.712
H29 0.114 2.449 1.464

Bond to hydrogen, length, relaxed length, force on H away from its neighbour:
C1–H15 1.208 1.082 -3.257
C1–H16 1.023 1.081 2.452
C3–H17 1.019 1.092 3.028
C3–H18 1.194 1.092 -2.098
C3–H19 1.149 1.087 -1.521
C4–H20 0.960 1.091 6.248
C4–H21 1.023 1.092 2.701
O7–H22 0.876 0.959 5.807
C9–H23 1.049 1.081 1.128
C10–H24 1.095 1.083 -0.453
C12–H25 1.157 1.088 -1.533
C12–H26 1.060 1.087 1.026
C12–H27 1.171 1.092 -1.927
C13–H28 1.139 1.082 -1.709
C14–H29 0.902 1.080 10.709

CC(=O)CCC(=O)/C=C/S(C)(=O)=O

Energy above the relaxed shape: 6.295 eV

Forces:
C1 4.466 7.960 5.363
C2 -1.265 -2.395 0.805
O3 0.232 0.239 0.106
C4 0.393 1.691 -2.930
C5 -0.059 -6.951 3.973
C6 9.008 -11.569 9.328
O7 -11.406 13.722 -9.371
C8 2.547 -2.145 0.842
C9 0.665 2.104 -3.246
S10 -12.462 7.544 5.437
C11 2.675 -7.287 0.934
O12 4.189 -3.100 -3.522
O13 6.007 -4.829 2.467
H14 -2.060 -1.136 0.027
H15 0.526 -2.398 -0.911
H16 -2.223 -3.062 -4.782
H17 1.196 0.328 -0.169
H18 0.282 1.784 -0.594
H19 -0.058 -0.074 -1.018
H20 0.298 2.678 0.066
H21 -1.375 1.721 -1.162
H22 1.216 -0.980 0.865
H23 -4.158 4.250 -2.613
H24 -1.171 1.254 1.348
H25 2.536 0.647 -1.247

Positions:
C1 1.586 1.199 -3.875
C2 1.646 0.459 -2.619
O3 1.105 -0.641 -2.581
C4 2.304 0.960 -1.345
C5 1.884 0.354 -0.160
C6 0.440 0.484 0.092
O7 -0.158 1.229 -0.370
C8 -0.186 -0.297 1.254
C9 -1.421 -0.071 1.685
S10 -1.893 -1.011 2.922
C11 -3.292 -1.806 2.342
O12 -2.763 0.010 3.939
O13 -1.083 -1.932 3.460
H14 2.681 1.659 -4.041
H15 1.059 2.245 -3.622
H16 1.303 0.702 -4.644
H17 3.349 0.870 -1.479
H18 1.999 1.958 -1.186
H19 2.380 0.640 0.804
H20 1.976 -0.867 -0.194
H21 0.460 -1.110 1.816
H22 -2.178 0.631 1.207
H23 -4.082 -1.308 2.117
H24 -2.922 -2.577 1.538
H25 -3.916 -2.364 3.209

Bond to hydrogen, length, relaxed length, force on H away from its neighbour:
C1–H14 1.199 1.090 -2.320
C1–H15 1.198 1.091 -2.517
C1–H16 0.958 1.086 6.081
C4–H17 1.057 1.093 1.175
C4–H18 1.056 1.090 1.516
C5–H19 1.121 1.094 -0.920
C5–H20 1.225 1.092 -2.649
C8–H21 1.181 1.083 -2.490
C9–H22 1.138 1.082 -1.777
C11–H23 0.961 1.087 6.235
C11–H24 1.174 1.085 -2.116
C11–H25 1.205 1.088 -2.510